Calculated reaction energies (gas phase, 298.15 K, ±2 kJ/mol)

reaction,type,heat of reaction (kJ/mol)
NC(N)(Cl)C(=O)OCO + Cl -> NC(N)C(=O)OCO + ClCl,reverse of the chlorination of a saturated carbon,142
CC(N)N + O=COCO -> NC(N)C(=O)OCO + C,reverse of the exchange of groups with methane,-33
NC(N)C(=O)OC(O)Cl + Cl -> NC(N)C(=O)OCO + ClCl,reverse of the chlorination of a saturated carbon,122
CC(=O)OCO + NCN -> NC(N)C(=O)OCO + C,reverse of the exchange of groups with methane,-15